## Isomers, computed (isolated molecules, 298.15 K)

### C13H18ClOP (±0.3 kcal/mol)

{"isomer": "CCc1ccc2c(c1)[C@H](Cl)[C@@H]2COP(C)C", "enthalpy_above_the_lowest_of_these_kcal_per_mol": 2.6}
{"isomer": "CCc1ccc2c(c1)[C@H](Cl)[C@H]2COP(C)C", "enthalpy_above_the_lowest_of_these_kcal_per_mol": 0.0}

### C9H12N2O2 (±0.2 kcal/mol)

{"isomer": "C#CC[C@H]1C(=O)NC(=O)[C@H]1N(C)C", "enthalpy_above_the_lowest_of_these_kcal_per_mol": 2.1}
{"isomer": "C#CC[C@H]1C(=O)NC(=O)[C@@H]1N(C)C", "enthalpy_above_the_lowest_of_these_kcal_per_mol": 0.0}

### C7H6N4O (±0.2 kcal/mol)

{"isomer": "O/N=C\\c1ccc2n[nH]cc2n1", "enthalpy_above_the_lowest_of_these_kcal_per_mol": 1.4}
{"isomer": "O/N=C/c1ccc2n[nH]cc2n1", "enthalpy_above_the_lowest_of_these_kcal_per_mol": 0.0}

### C9H12O2 (±0.2 kcal/mol)

{"isomer": "C=C[C@H]1C[C@@H](C=O)CCC1=O", "enthalpy_above_the_lowest_of_these_kcal_per_mol": 0.3}
{"isomer": "C=C[C@H]1C[C@H](C=O)CCC1=O", "enthalpy_above_the_lowest_of_these_kcal_per_mol": 0.0}

### C9H17N5S2 (±0.7 kcal/mol)

{"isomer": "CN(C)[C@H]1CCCSC[C@H]1Sc1nnn[nH]1", "enthalpy_above_the_lowest_of_these_kcal_per_mol": 6.2}
{"isomer": "CC(C)[C@]1(N(C)C)Sc2nsnc2[C@H]1NN", "enthalpy_above_the_lowest_of_these_kcal_per_mol": 0.0}

### C13H11F3 (±0.7 kcal/mol)

{"isomer": "FC(F)(F)c1ccc(C2=C[C@H]2C2CC2)cc1", "enthalpy_above_the_lowest_of_these_kcal_per_mol": 30.0}
{"isomer": "FC(F)(F)c1ccc([C@H]2C=C2C2CC2)cc1", "enthalpy_above_the_lowest_of_these_kcal_per_mol": 27.6}
{"isomer": "C=C(C)C1=C[C@H]1c1ccc(C(F)(F)F)cc1", "enthalpy_above_the_lowest_of_these_kcal_per_mol": 17.1}
{"isomer": "C=C[C@H]1C=C(c2ccc(C(F)(F)F)cc2)C1", "enthalpy_above_the_lowest_of_these_kcal_per_mol": 0.0}